Reaction thermochemistry, calculated (isolated molecules, 298.15 K, from a machine-learned potential, ±0.7 kcal/mol)

reaction: type; ΔH (kcal/mol); Gibbs energy of reaction (kcal/mol)
- N#CC1COC([N+](=O)[O-])C1 + chlorine, ClCl -> N#CC1COC([N+](=O)[O-])C1Cl + hydrogen chloride, Cl: chlorination of a saturated carbon; -24.9; -24.1
- N#CC1COC([N+](=O)[O-])C1 + chlorine, ClCl -> N#CC1COC(Cl)([N+](=O)[O-])C1 + hydrogen chloride, Cl: chlorination of a saturated carbon; -24.3; -23.6
- N#CC1COC([N+](=O)[O-])C1 + methane, C -> hydrogen cyanide, C#N + CC1COC([N+](=O)[O-])C1: exchange of groups with methane; 5.8; 5.5
- N#CC1COC([N+](=O)[O-])C1 + 3 hydrogen, [H][H] -> N#CC1COC(N)C1 + 2 water, O: reduction of the nitro group with hydrogen; -108.8; -105.3